## Computed bonds broken and formed (gas phase, 298.15 K, bond dissociation enthalpies in kJ/mol, ±2 kJ/mol)

N#CCC(=O)CC(=O)O + C → CCC(=O)O + N#CCC=O: ΔH 35.4 kJ/mol
  broken: C-C in N#CCC(=O)CC(=O)O 339.9, C-H in C 438.0
  formed: C-C in CCC(=O)O 362.8, C-H in N#CCC=O 379.7